**Geometry, calculated (gas phase, Å, at the energy minimum)**

29
C12H14BrClO
H -3.52 0.51 -2.23
Cl -2.72 -1.47 -0.45
H 1.41 0.59 -2.00
C 0.99 -1.02 2.59
C 0.33 0.57 -2.04
H 1.60 0.97 2.04
C -0.37 -0.35 -1.26
C -1.76 -0.35 -1.36
C 0.39 -1.29 -0.35
H 1.99 -2.63 1.38
C 1.42 -0.60 0.55
H -2.25 2.15 -3.58
H 0.92 -2.02 -0.96
C -1.72 1.46 -2.95
C -0.51 0.90 1.70
H -1.28 0.20 1.36
H 0.24 2.17 -3.47
C -0.33 1.47 -2.88
H -0.45 1.83 -0.01
C -2.44 0.54 -2.19
O -0.52 2.09 0.91
H -0.78 1.21 2.71
H 2.15 -0.07 -0.06
H -0.31 -1.85 0.26
C 0.85 0.24 1.74
Br 1.54 -0.80 4.44
H 3.03 -1.28 1.88
C 2.02 -1.57 1.60
H 0.08 -1.61 2.63

Structure: OC[C@@H]1[C@H](Cc2ccccc2Cl)C[C@H]1Br